**Calculated electron affinities of radicals (gas phase, 298.15 K, from a machine-learned potential, ±3 kJ/mol)**

radical                            anion                               electron affinity (kJ/mol)
[CH2]C(=O)Nc1cc(C)nc(Cc2ccccc2)c1  [CH2-]C(=O)Nc1cc(C)nc(Cc2ccccc2)c1  213
CC(=O)[N]c1cc(C)nc(Cc2ccccc2)c1    CC(=O)[N-]c1cc(C)nc(Cc2ccccc2)c1    304